A molecule relaxed and distorted: calculated positions (Å); atoms in the order of the SMILES, hydrogens last

N#CCC(=O)c1ccc(C#N)cc1

Relaxed:
{"atoms": ["N", "C", "C", "C", "O", "C", "C", "C", "C", "C", "N", "C", "C", "H", "H", "H", "H", "H", "H"],
 "positions": [[-2.19, 3.09, -0.11], [-1.12, 2.92, -0.51], [0.23, 2.67, -1.01], [0.42, 1.23, -1.5], [0.74, 1.04, -2.66], [0.24, 0.1, -0.55], [0.0, 0.31, 0.81], [-0.14, -0.78, 1.66], [-0.04, -2.07, 1.16], [-0.18, -3.19, 2.04], [-0.29, -4.1, 2.75], [0.2, -2.28, -0.21], [0.35, -1.2, -1.05], [0.94, 2.88, -0.22], [0.44, 3.32, -1.85], [-0.09, 1.3, 1.22], [-0.33, -0.63, 2.72], [0.28, -3.29, -0.59], [0.54, -1.33, -2.1]]}

0.31 eV higher:
{"atoms": ["N", "C", "C", "C", "O", "C", "C", "C", "C", "C", "N", "C", "C", "H", "H", "H", "H", "H", "H"],
 "positions": [[-2.2, 3.09, -0.13], [-1.14, 2.89, -0.5], [0.19, 2.64, -1.04], [0.42, 1.19, -1.52], [0.75, 1.02, -2.7], [0.22, 0.09, -0.56], [0.01, 0.29, 0.82], [-0.15, -0.78, 1.65], [-0.06, -2.05, 1.17], [-0.17, -3.21, 2.03], [-0.3, -4.09, 2.77], [0.22, -2.27, -0.17], [0.36, -1.19, -1.07], [0.98, 2.92, -0.22], [0.42, 3.32, -1.85], [-0.07, 1.31, 1.22], [-0.31, -0.64, 2.69], [0.29, -3.28, -0.59], [0.55, -1.32, -2.1]]}